Calculated heats of reaction (isolated molecules, 298.15 K, machine-learned potential, ±0.8 kcal/mol)

reaction	reaction enthalpy (kcal/mol)
COc1cccc(C(=O)NCC=O)c1 + nitric acid, O[N+](=O)[O-] ⇌ COc1cccc(C(=O)NCC=O)c1[N+](=O)[O-] + water, O	-21.2
COc1cccc(C(=O)NCC=O)c1 + chlorine, ClCl ⇌ COc1cc(C(=O)NCC=O)ccc1Cl + hydrogen chloride, Cl	-27.6
COc1cccc(C(=O)NCC=O)c1 + chlorine, ClCl ⇌ COc1cccc(C(=O)NC(Cl)C=O)c1 + hydrogen chloride, Cl	-28.4
COc1cccc(C(=O)NCC=O)c1 + methane, C ⇌ acetaldehyde, CC=O + CNC(=O)c1cccc(OC)c1	4.6
COc1cccc(C(=O)NCC=O)c1 + chlorine, ClCl ⇌ COc1ccc(Cl)c(C(=O)NCC=O)c1 + hydrogen chloride, Cl	-26.3
COc1cccc(C(=O)NCC=O)c1 + methylamine, CN ⇌ CN=CCNC(=O)c1cccc(OC)c1 + water, O	-3.5
COc1cccc(C(=O)NCC=O)c1 + methanol, CO ⇌ COc1cccc(C(=O)NCC(O)OC)c1	-14.1
COc1cccc(C(=O)NCC=O)c1 + methane, C ⇌ COc1cccc(C)c1 + O=CCNC=O	9.4
CC(=O)NCC(CCC#N)C(C)C + chlorine, ClCl ⇌ CC(C)C(CCC#N)CNC(=O)CCl + hydrogen chloride, Cl	-26.6
CC(=O)NCC(CCC#N)C(C)C + chlorine, ClCl ⇌ CC(=O)NCC(C(C)C)C(Cl)CC#N + hydrogen chloride, Cl	-29.3
CC(=O)NCC(CCC#N)C(C)C + water, O ⇌ acetic acid, CC(=O)O + CC(C)C(CN)CCC#N	7.0
CC(=O)NCC(CCC#N)C(C)C + methane, C ⇌ CC(=O)NCCC(C)C + CCCC#N	3.4
CC(=O)NCC(CCC#N)C(C)C + methane, C ⇌ CC(=O)NCC(C)CCC#N + propane, CCC	2.5
CC(=O)NCC(CCC#N)C(C)C + water, O ⇌ CC(=O)NCC(CCC(N)=O)C(C)C	-19.6